**Conformers (calculated, isolated molecules, atoms numbered as in the SMILES, hydrogens last, ±0.4 kJ/mol)**

CCO[C@@H]1C[C@@H](COc2ccccc2)[C@@H](CN)[C@H](C(C)=O)N[C@@H]1Br:

| conformer | shape | ΔE (kJ/mol) |
| --- | --- | --- |
| 1 | C1-C2-O3-C4 -178°; C2-O3-C4-C5 -75°; C5-C6-C7-O8 -67°; C6-C7-O8-C9 180°; C7-O8-C9-C10 -1° | 0.0 |
| 2 | C1-C2-O3-C4 175°; C2-O3-C4-C5 -80°; C5-C6-C7-O8 -57°; C6-C7-O8-C9 -71°; C7-O8-C9-C10 172°; hydrogen bond N22-H···O3 2.18 Å | 8.4 |
| 3 | C1-C2-O3-C4 75°; C2-O3-C4-C5 -120°; C5-C6-C7-O8 179°; C6-C7-O8-C9 -179°; C7-O8-C9-C10 177° | 19.0 |
| 4 | C1-C2-O3-C4 -82°; C2-O3-C4-C5 -87°; C5-C6-C7-O8 73°; C6-C7-O8-C9 171°; C7-O8-C9-C10 16° | 22.5 |
| 5 | C1-C2-O3-C4 75°; C2-O3-C4-C5 -124°; C5-C6-C7-O8 -41°; C6-C7-O8-C9 -180°; C7-O8-C9-C10 -178°; hydrogen bond N17-H···O21 2.26 Å | 22.5 |

CCO[C@@H]1C[C@H](COc2ccccc2)[C@@H](CN)[C@@H](C(C)=O)N[C@@H]1Br:

| conformer | shape | ΔE (kJ/mol) |
| --- | --- | --- |
| 1 | C1-C2-O3-C4 166°; C2-O3-C4-C5 -176°; C5-C6-C7-O8 171°; C6-C7-O8-C9 175°; C7-O8-C9-C10 -177°; hydrogen bond N22-H···O21 2.08 Å | 0.0 |
| 2 | C1-C2-O3-C4 -81°; C2-O3-C4-C5 -87°; C5-C6-C7-O8 175°; C6-C7-O8-C9 -73°; C7-O8-C9-C10 -12°; hydrogen bond N22-H···O21 2.09 Å | 10.3 |
| 3 | C1-C2-O3-C4 176°; C2-O3-C4-C5 -103°; C5-C6-C7-O8 38°; C6-C7-O8-C9 73°; C7-O8-C9-C10 -172° | 11.1 |
| 4 | C1-C2-O3-C4 -82°; C2-O3-C4-C5 -86°; C5-C6-C7-O8 -62°; C6-C7-O8-C9 -178°; C7-O8-C9-C10 0°; hydrogen bond N22-H···O21 2.06 Å | 12.4 |
| 5 | C1-C2-O3-C4 168°; C2-O3-C4-C5 -173°; C5-C6-C7-O8 174°; C6-C7-O8-C9 178°; C7-O8-C9-C10 -180°; hydrogen bond N22-H···N17 2.10 Å | 25.6 |

O=C(N[C@@H]1CCO1)c1cccc2cnncc12:

| conformer | shape | ΔE (kJ/mol) |
| --- | --- | --- |
| 1 | O1-C2-N3-C4 10°; C2-N3-C4-C5 -140°; O1-C2-C8-C9 -135° | 0.0 |
| 2 | O1-C2-N3-C4 175°; C2-N3-C4-C5 -158°; O1-C2-C8-C9 127° | 2.2 |
| 3 | O1-C2-N3-C4 -8°; C2-N3-C4-C5 48°; O1-C2-C8-C9 -136° | 2.4 |
| 4 | O1-C2-N3-C4 -11°; C2-N3-C4-C5 47°; O1-C2-C8-C9 133° | 2.9 |

NNc1cccc(Sc2ccccc2)c1C(=O)O:

| conformer | shape | ΔE (kJ/mol) |
| --- | --- | --- |
| 1 | H19-N1-N2-C3 107°; N1-N2-C3-C4 19°; C6-C7-S8-C9 132°; C7-S8-C9-C10 148°; C7-C15-C16-O17 156°; hydrogen bond N2-H···O17 1.86 Å | 0.0 |
| 2 | H19-N1-N2-C3 -78°; N1-N2-C3-C4 16°; C6-C7-S8-C9 80°; C7-S8-C9-C10 -162°; C7-C15-C16-O17 -130°; hydrogen bond N2-H···O17 2.09 Å | 1.4 |
| 3 | H19-N1-N2-C3 -143°; N1-N2-C3-C4 15°; C6-C7-S8-C9 97°; C7-S8-C9-C10 166°; C7-C15-C16-O17 -132°; hydrogen bond N2-H···O17 2.00 Å | 3.1 |
| 4 | H19-N1-N2-C3 80°; N1-N2-C3-C4 -17°; C6-C7-S8-C9 -71°; C7-S8-C9-C10 130°; C7-C15-C16-O17 -59° | 7.3 |
| 5 | H19-N1-N2-C3 39°; N1-N2-C3-C4 16°; C6-C7-S8-C9 78°; C7-S8-C9-C10 -152°; C7-C15-C16-O17 58° | 7.5 |

CP(C)[C@@H]1C[C@@H](CN[C@@]2(C)CCCS2)[C@@H]2CC[C@@H]2S1:

| conformer | shape | ΔE (kJ/mol) |
| --- | --- | --- |
| 1 | C1-P2-C4-C5 -161°; C5-C6-C7-N8 -64°; C6-C7-N8-C9 -154°; C7-N8-C9-C10 -174°; P2 on C4 axial; C7 on C6 equatorial; C16 on C15 axial; C17 on C18 axial | 0.0 |
| 2 | C1-P2-C4-C5 70°; C5-C6-C7-N8 -73°; C6-C7-N8-C9 169°; C7-N8-C9-C10 60° | 0.3 |
| 3 | C1-P2-C4-C5 82°; C5-C6-C7-N8 -60°; C6-C7-N8-C9 177°; C7-N8-C9-C10 61° | 0.7 |
| 4 | C1-P2-C4-C5 -174°; C5-C6-C7-N8 -50°; C6-C7-N8-C9 -179°; C7-N8-C9-C10 -71°; P2 on C4 equatorial; C7 on C6 axial; C16 on C15 axial; C17 on C18 axial | 7.4 |
| 5 | C1-P2-C4-C5 -64°; C5-C6-C7-N8 -157°; C6-C7-N8-C9 -163°; C7-N8-C9-C10 178°; P2 on C4 equatorial; C7 on C6 axial; C16 on C15 axial; C17 on C18 axial | 7.7 |

CP(C)[C@@H]1C[C@@H](CN[C@]2(C)CCCS2)[C@@H]2CC[C@H]2S1:

| conformer | shape | ΔE (kJ/mol) |
| --- | --- | --- |
| 1 | C1-P2-C4-C5 -59°; C5-C6-C7-N8 -66°; C6-C7-N8-C9 -176°; C7-N8-C9-C10 -60°; P2 on C4 axial; C7 on C6 equatorial; C16 on C15 equatorial; C17 on C18 equatorial | 0.0 |
| 2 | C1-P2-C4-C5 -160°; C5-C6-C7-N8 59°; C6-C7-N8-C9 172°; C7-N8-C9-C10 180°; P2 on C4 axial; C7 on C6 equatorial; C16 on C15 equatorial; C17 on C18 equatorial | 7.3 |
| 3 | C1-P2-C4-C5 -57°; C5-C6-C7-N8 -68°; C6-C7-N8-C9 161°; C7-N8-C9-C10 172°; P2 on C4 axial; C7 on C6 equatorial; C16 on C15 equatorial; C17 on C18 equatorial | 8.7 |
| 4 | C1-P2-C4-C5 -156°; C5-C6-C7-N8 -63°; C6-C7-N8-C9 -166°; C7-N8-C9-C10 -57°; P2 on C4 axial; C7 on C6 equatorial; C16 on C15 equatorial; C17 on C18 equatorial | 9.2 |
| 5 | C1-P2-C4-C5 67°; C5-C6-C7-N8 54°; C6-C7-N8-C9 -179°; C7-N8-C9-C10 -65° | 9.9 |